## Electron affinities of radicals, computed (gas phase, 298.15 K, from a machine-learned potential, ±2 kJ/mol)

radical	anion	electron affinity (kJ/mol)
NC(=O)[CH]C=Cc1cccc(O)c1	NC(=O)[CH-]C=Cc1cccc(O)c1	183
NC(=O)[CH]C=Cc1cccc(S)c1	NC(=O)[CH-]C=Cc1cccc(S)c1	190
NC(=O)[CH]C=Cc1cccc([N+](=O)[O-])c1	NC(=O)[CH-]C=Cc1cccc([N+](=O)[O-])c1	219
NC(=O)c1cccc(C=C[CH]C=O)c1	NC(=O)c1cccc(C=C[CH-]C=O)c1	228
NC(=O)CC=Cc1cccc([O])c1	NC(=O)CC=Cc1cccc([O-])c1	255
NC(=O)CC=Cc1cccc([S])c1	NC(=O)CC=Cc1cccc([S-])c1	266
NC(=O)c1cccc(C=CC[S])c1	NC(=O)c1cccc(C=CC[S-])c1	277
[NH]C(=O)c1cccc(C=CCS)c1	[NH-]C(=O)c1cccc(C=CCS)c1	307
[NH]C(=O)c1cccc(C=CCC=O)c1	[NH-]C(=O)c1cccc(C=CCC=O)c1	310
[NH]C(=O)c1cccc(C=CCF)c1	[NH-]C(=O)c1cccc(C=CCF)c1	310
[NH]C(=O)CC=Cc1cccc(O)c1	[NH-]C(=O)CC=Cc1cccc(O)c1	319
[NH]C(=O)CC=Cc1cccc(S)c1	[NH-]C(=O)CC=Cc1cccc(S)c1	320
[NH]C(=O)CC=Cc1cccc([N+](=O)[O-])c1	[NH-]C(=O)CC=Cc1cccc([N+](=O)[O-])c1	328